Reaction energies, calculated (gas phase, 298.15 K, ±0.03 eV)

| reaction | ΔH (eV) |
| --- | --- |
| CSc1oc(C(F)(F)F)cc1[N+](=O)[O-] + C ⇌ CSc1oc(C)cc1[N+](=O)[O-] + FC(F)F | -0.069 |
| CSc1oc(C(F)(F)F)cc1[N+](=O)[O-] + ClCl ⇌ O=[N+]([O-])c1cc(C(F)(F)F)oc1SCCl + Cl | -1.049 |
| CC(=O)CC(N)(O)CCCl + C#N ⇌ CC(O)(C#N)CC(N)(O)CCCl | -0.348 |
| CC(=O)CC(N)(O)CCCl + O ⇌ CC(=O)CC(N)(O)CCO + Cl | 0.165 |
| FC(F)(F)COCS + C ⇌ CCOCS + FC(F)F | 0.215 |
| FC(F)(F)COCS + C ⇌ CC(F)(F)F + COCS | -0.008 |
| COc1cnc(C(C)c2c[nH]cn2)c(NO)c1 + O[N+](=O)[O-] ⇌ COc1cnc(C(C)c2nc[nH]c2[N+](=O)[O-])c(NO)c1 + O | -1.111 |
| COc1cnc(C(C)c2c[nH]cn2)c(NO)c1 + C ⇌ CCc1c[nH]cn1 + COc1cnc(C)c(NO)c1 | 0.335 |
| FC(F)COC1CN1 + C ⇌ CCOC1CN1 + FCF | 0.283 |
| FC(F)COC1CN1 + ClCl ⇌ FC(F)COC1NC1Cl + Cl | -1.253 |
| CSc1cccc2cc(CO)[nH]c12 + OO ⇌ CS(=O)c1cccc2cc(CO)[nH]c12 + O | -2.296 |
| CSc1cccc2cc(CO)[nH]c12 + O[N+](=O)[O-] ⇌ CSc1ccc([N+](=O)[O-])c2cc(CO)[nH]c12 + O | -1.354 |
| CC(=O)CN1C=CNC=C1 + O ⇌ CC(=O)CN1C=CNC(O)C1 | -0.678 |
| CC(=O)CN1C=CNC=C1 + ClCl ⇌ O=C(CCl)CN1C=CNC=C1 + Cl | -1.101 |
| CS(=O)(=O)c1cnc(Br)cn1 + O[N+](=O)[O-] ⇌ CS(=O)(=O)c1cnc(Br)c([N+](=O)[O-])n1 + O | -0.854 |
| CS(=O)(=O)c1cnc(Br)cn1 + ClCl ⇌ CS(=O)(=O)c1cnc(Br)c(Cl)n1 + Cl | -1.184 |
| CC(=O)Nc1ncccc1B(O)O + ClCl ⇌ CC(=O)Nc1nccc(Cl)c1B(O)O + Cl | -1.363 |
| CC(=O)Nc1ncccc1B(O)O + O[N+](=O)[O-] ⇌ CC(=O)Nc1nccc([N+](=O)[O-])c1B(O)O + O | -1.237 |
| O=C(O)c1ccc2ccc(Br)cc2n1 + O[N+](=O)[O-] ⇌ O=C(O)c1ccc2ccc(Br)c([N+](=O)[O-])c2n1 + O | -0.894 |
| O=C(O)c1ccc2ccc(Br)cc2n1 + Cl ⇌ O=C(O)c1ccc2ccc(Cl)cc2n1 + Br | 0.045 |
| CP(C)(=O)c1ccc(C2CC2)o1 + [H][H] ⇌ CCCc1ccc(P(C)(C)=O)o1 | -1.560 |
| CP(C)(=O)c1ccc(C2CC2)o1 + [H][H] ⇌ CC(C)c1ccc(P(C)(C)=O)o1 | -1.616 |
| COC(=O)CC(=O)C=CCC(C)(C)C + O ⇌ COC(=O)CC(=O)C(O)CCC(C)(C)C | -0.314 |
| COC(=O)CC(=O)C=CCC(C)(C)C + O ⇌ COC(=O)CC(O)(O)C=CCC(C)(C)C | -0.243 |